Tautomers (calculated, gas phase, 298.15 K, ±0.3 to 0.9 kcal/mol)

| tautomer A | tautomer B | ΔH (A to B) (kcal/mol) | ΔG (A to B) (kcal/mol) |
| --- | --- | --- | --- |
| N#Cc1c[nH]cn1 | N#Cc1cnc[nH]1 | 0.7 | 0.7 |
| NC(=O)CC(=O)Cl | NC(=O)C=C(O)Cl | 5.6 | 6.5 |
| NC(=O)CC(=O)Cl | N=C(O)CC(=O)Cl | 12.5 | 12.8 |
| NC(=O)CC(=O)Cl | NC(O)=CC(=O)Cl | 4.1 | 5.0 |
| NC(=O)CC(=O)Cl | N=C(O)C=C(O)Cl | 19.3 | 20.8 |
| COCC=CC(=O)CC(F)(F)F | COCC=CC(O)=CC(F)(F)F | 7.7 | 8.2 |
| NC(=O)c1cnccn1 | N=C(O)c1cnccn1 | 13.2 | 13.5 |
| O=CC(Oc1nc2[nH]cnc2cc1C(F)F)c1cnnnc1 | O=CC(Oc1nc2nc[nH]c2cc1C(F)F)c1cnnnc1 | 2.6 | 2.3 |
| O=CC(Oc1nc2[nH]cnc2cc1C(F)F)c1cnnnc1 | OC=C(Oc1[nH]c2ncnc-2cc1C(F)F)c1cnnnc1 | 22.5 | 22.7 |
| O=CC(Oc1nc2[nH]cnc2cc1C(F)F)c1cnnnc1 | O=CC(Oc1nc2nc[nH]c2cc1C(F)F)=C1C=NNN=C1 | 0.9 | 0.9 |
| O=CC(Oc1nc2[nH]cnc2cc1C(F)F)c1cnnnc1 | O=CC(Oc1[nH]c2ncnc-2cc1C(F)F)c1cnnnc1 | 19.3 | 19.5 |
| CC(=O)C(O)c1ccc(F)cc1 | CC(O)=C(O)c1ccc(F)cc1 | 7.9 | 8.3 |
| CC(=O)C(O)c1ccc(F)cc1 | C=C(O)C(O)c1ccc(F)cc1 | 14.0 | 14.5 |
| CC(=O)C(O)c1ccc(F)cc1 | CC(O)C(=O)c1ccc(F)cc1 | -0.8 | -0.1 |